Enthalpies of homolysis, computed (gas phase, 298.15 K, machine-learned potential, ±0.02 eV)

CCC(=O)CN

bond,radicals formed,enthalpy of homolysis (eV)
C-H,[CH2]CC(=O)CN + [H],4.409
N-H,CCC(=O)C[NH] + [H],4.346
C-H,C[CH]C(=O)CN + [H],3.964
C-C,[CH3] + [CH2]C(=O)CN,3.666
C-C,[CH2]C + NC[C]=O,3.614
C-N,[CH2]C(=O)CC + [NH2],3.496
C-C,CC[C]=O + [CH2]N,3.341
C-H,CCC(=O)[CH]N + [H],3.336

CS(=O)(=O)c1nc(O)cs1

bond,radicals formed,enthalpy of homolysis (eV)
C-H,CS(=O)(=O)c1nc(O)[c]s1 + [H],5.223
C-O,CS(=O)(=O)c1n[c]cs1 + [OH],5.030
C-H,[CH2]S(=O)(=O)c1nc(O)cs1 + [H],4.530
O-H,CS(=O)(=O)c1nc([O])cs1 + [H],3.768
C-S,C[S](=O)=O + Oc1cs[c]n1,3.415
C-S,[CH3] + O=[S](=O)c1nc(O)cs1,3.191

N#CCC(=O)c1cccc(C=O)c1

bond,radicals formed,enthalpy of homolysis (eV)
C-H,N#CCC(=O)c1cc[c]c(C=O)c1 + [H],4.936
C-H,N#CCC(=O)c1c[c]cc(C=O)c1 + [H],4.917
C-H,N#CCC(=O)c1[c]c(C=O)ccc1 + [H],4.884
C-H,N#CCC(=O)c1[c]ccc(C=O)c1 + [H],4.867
C-C,[C]#N + [CH2]C(=O)c1cccc(C=O)c1,4.826
C-C,N#CC[C]=O + O=Cc1c[c]ccc1,4.301
C-C,N#CCC(=O)c1c[c]ccc1 + [CH]=O,4.269
C-H,N#CCC(=O)c1cccc([C]=O)c1 + [H],3.966
C-H,N#C[CH]C(=O)c1cccc(C=O)c1 + [H],3.914
C-C,[CH2]C#N + O=[C]c1cccc(C=O)c1,3.232

CNC(=O)CN(C)C

bond,radicals formed,enthalpy of homolysis (eV)
N-H,C[N]C(=O)CN(C)C + [H],4.787
C-N,[CH3] + CN(C)CC([NH])=O,4.262
C-N,C[NH] + CN(C)C[C]=O,4.238
C-H,[CH2]N(C)CC(=O)NC + [H],4.202
C-H,[CH2]NC(=O)CN(C)C + [H],4.036
C-H,CNC(=O)[CH]N(C)C + [H],3.892
C-C,CN[C]=O + [CH2]N(C)C,3.528
C-N,[CH2]C(=O)NC + C[N]C,3.384
C-N,C[N]CC(=O)NC + [CH3],3.379